Relaxed molecules: calculated positions (Å); atoms in the order of the SMILES, hydrogens last

atom  x (Å)   y (Å)   z (Å)
C1    -0.077  -1.959  -1.240
S2    -0.866  -0.843  -0.078
O3    -1.936  -0.125  -0.808
C4    0.520   0.331   -0.012
C5    0.069   1.567   0.749
Cl6   1.294   2.856   0.585
C7    -0.145  1.283   2.168
N8    -0.311  1.013   3.280
H9    -0.799  -2.742  -1.455
H10   0.165   -1.411  -2.149
H11   0.813   -2.389  -0.783
H12   0.753   0.613   -1.039
H13   1.378   -0.139  0.466
H14   -0.854  1.946   0.316

SMILES: C[S@](=O)C[C@H](Cl)C#N

---

atom  x (Å)   y (Å)   z (Å)
O1    1.452   -1.873  2.240
C2    0.785   -0.888  2.080
O3    -0.458  -0.754  2.592
C4    1.194   0.336   1.308
C5    0.194   0.685   0.238
O6    0.692   1.493   -0.813
C7    0.314   0.114   -1.115
B8    -0.963  0.010   -2.019
O9    -1.362  -1.200  -2.482
O10   -1.663  1.138   -2.308
H11   -0.648  -1.576  3.063
H12   1.279   1.170   2.007
H13   2.167   0.150   0.861
H14   -0.793  0.964   0.592
H15   1.168   -0.536  -1.274
H16   -2.159  -1.139  -3.012
H17   -1.199  1.907   -1.959

SMILES: O=C(O)C[C@H]1O[C@@H]1B(O)O

---

atom  x (Å)   y (Å)   z (Å)
C1    2.479   3.977   -0.118
O2    1.414   3.023   -0.197
C3    1.774   1.768   0.102
O4    2.893   1.446   0.416
C5    0.616   0.837   -0.007
C6    0.956   -0.548  -0.464
C7    0.628   -0.308  0.959
C8    -0.175  -1.300  0.171
P9    -1.929  -1.015  -0.277
C10   -2.088  -2.358  -1.521
C11   -2.692  -1.857  1.166
H12   2.883   4.008   0.891
H13   2.035   4.929   -0.384
H14   3.273   3.714   -0.811
H15   -0.322  1.290   -0.301
H16   1.883   -0.899  -0.879
H17   1.261   -0.443  1.815
H18   0.062   -2.340  0.402
H19   -1.532  -2.087  -2.418
H20   -3.136  -2.478  -1.796
H21   -1.711  -3.309  -1.143
H22   -3.767  -1.950  1.010
H23   -2.270  -2.850  1.328
H24   -2.532  -1.254  2.059

SMILES: COC(=O)[C@H]1[C@H]2[C@@H]1[C@H]2P(C)C

---

atom  x (Å)   y (Å)   z (Å)
O1    2.835   -2.038  -0.801
C2    1.948   -2.245  -1.593
O3    2.079   -3.127  -2.609
C4    0.625   -1.607  -1.599
C5    0.313   -0.694  -0.664
C6    -0.962  -0.024  -0.600
C7    -1.312  0.897   0.327
C8    -0.483  1.377   1.407
C9    -0.896  2.302   2.287
O10   -2.138  2.852   2.215
H11   2.965   -3.499  -2.527
H12   -0.070  -1.900  -2.373
H13   1.073   -0.463  0.071
H14   -1.689  -0.289  -1.358
H15   -2.303  1.327   0.265
H16   0.519   0.998   1.542
H17   -0.259  2.650   3.088
H18   -2.247  3.485   2.925

SMILES: O=C(O)/C=C/C=C\C=C/O

---

atom  x (Å)   y (Å)   z (Å)
C1    -1.871  3.427   -0.113
C2    -2.043  2.254   0.507
C3    -2.934  2.080   1.697
C4    -1.352  1.020   0.033
O5    -1.577  -0.042  0.578
C6    -0.390  1.100   -1.138
C7    0.346   -0.209  -1.329
C8    1.299   -0.472  -0.185
O9    1.607   0.387   0.617
C10   1.879   -1.814  -0.079
C11   2.743   -2.350  0.828
C12   2.948   -3.702  0.431
C13   2.194   -3.883  -0.686
O14   1.535   -2.748  -1.014
H15   -1.224  3.535   -0.970
H16   -2.384  4.314   0.234
H17   -3.725  1.362   1.483
H18   -3.380  3.030   1.983
H19   -2.370  1.680   2.538
H20   -0.960  1.352   -2.034
H21   0.317   1.910   -0.963
H22   -0.345  -1.045  -1.412
H23   0.934   -0.193  -2.250
H24   3.164   -1.827  1.667
H25   3.565   -4.442  0.908
H26   2.027   -4.726  -1.329

SMILES: C=C(C)C(=O)CCC(=O)c1ccco1

---

atom  x (Å)   y (Å)   z (Å)
C1    -1.960  1.527   -1.904
N2    -0.778  1.258   -2.282
C3    0.192   1.027   -1.294
O4    0.652   1.915   -0.615
C5    0.688   -0.400  -1.233
C6    1.116   -0.744  0.179
C7    -0.038  -0.630  1.151
C8    0.277   -0.843  2.605
O9    -1.158  -0.359  0.769
H10   -2.246  1.548   -0.853
H11   -2.713  1.733   -2.655
H12   1.530   -0.486  -1.922
H13   -0.096  -1.066  -1.585
H14   1.910   -0.077  0.518
H15   1.512   -1.760  0.234
H16   0.892   -1.732  2.743
H17   0.856   0.010   2.963
H18   -0.640  -0.923  3.180

SMILES: C=NC(=O)CCC(C)=O

---

atom  x (Å)   y (Å)   z (Å)
N1    2.072   1.162   -1.949
C2    1.608   0.175   -1.562
C3    0.994   -1.009  -0.986
Si4   0.471   -0.642  0.786
C5    -0.587  0.923   0.826
N6    -1.953  0.630   0.322
O7    -2.908  0.982   0.989
O8    -2.021  0.026   -0.744
H9    1.700   -1.839  -1.006
H10   0.115   -1.283  -1.568
H11   1.666   -0.373  1.602
H12   -0.300  -1.771  1.328
H13   -0.694  1.356   1.816
H14   -0.163  1.663   0.146

SMILES: N#CC[SiH2]C[N+](=O)[O-]

---

atom  x (Å)   y (Å)   z (Å)
C1    1.005   -1.938  -0.693
C2    -0.224  -1.076  -0.580
O3    0.162   0.122   0.114
C4    -0.756  1.068   0.300
C5    -0.160  2.213   1.060
S6    -2.303  0.997   -0.210
H7    1.405   -2.174  0.291
H8    0.748   -2.870  -1.194
H9    1.778   -1.438  -1.273
H10   -0.627  -0.796  -1.553
H11   -1.022  -1.557  -0.016
H12   -0.883  3.013   1.160
H13   0.730   2.571   0.544
H14   0.147   1.867   2.046

SMILES: CCOC(C)=S